A distorted molecule: computed positions (bohr), relaxed positions (bohr), forces (hartree/bohr, ±0.00018) and work on the way back, half of force times distance (hartree); atoms in the order of the SMILES, hydrogens last

C=CC[C@H]1C[C@@H]1OC(F)(F)F:

atom x y z x0 y0 z0 Fx Fy Fz work
C1 -1.591 4.190 -2.001 -1.625 4.343 -1.985 0.0423 0.0960 0.0177 0.0068
C2 -3.116 2.562 -3.064 -3.060 2.472 -2.867 0.0623 -0.0810 0.1269 0.0179
C3 -3.222 -0.105 -1.579 -3.175 -0.156 -1.803 0.0225 -0.0083 -0.1288 0.0152
C4 -1.609 -0.634 0.504 -1.635 -0.536 0.551 0.0241 0.0314 0.0734 0.0030
C5 -0.273 -3.159 0.965 -0.560 -3.100 1.187 -0.0405 0.0746 0.1963 0.0298
C6 1.316 -1.132 0.471 1.122 -0.998 0.323 -0.0376 0.0563 -0.1163 0.0160
O7 2.749 0.225 2.215 2.632 0.262 2.141 -0.1000 0.0212 -0.0479 0.0080
C8 4.717 -0.943 2.507 4.853 -0.851 2.651 0.1872 -0.0012 0.0734 0.0180
F9 6.118 0.692 4.103 6.118 0.628 4.215 -0.0115 -0.0259 -0.0034 0.0006
F10 6.446 -1.169 0.559 6.255 -1.205 0.578 -0.0388 -0.0111 0.0042 0.0039
F11 4.579 -3.180 3.689 4.594 -3.112 3.744 -0.0024 0.0062 -0.0145 -0.0002
H12 -1.502 6.151 -3.055 -1.652 6.181 -2.868 0.0027 -0.0360 0.0278 0.0019
H13 -0.352 4.207 0.032 -0.391 4.094 -0.375 -0.0387 -0.0134 -0.0669 0.0151
H14 -4.363 2.763 -4.421 -4.255 2.824 -4.494 -0.0513 0.0158 -0.0716 0.0003
H15 -5.179 -0.459 -1.420 -5.145 -0.647 -1.422 -0.0206 -0.0135 0.0156 0.0009
H16 -2.465 -1.589 -3.066 -2.549 -1.493 -3.253 -0.0235 0.0250 0.0132 0.0010
H17 -2.367 0.626 2.100 -2.163 0.603 2.164 0.0269 -0.0313 -0.0057 0.0029
H18 -0.752 -4.480 -0.074 -0.880 -4.641 -0.113 -0.0280 -0.1258 -0.1094 0.0141
H19 -0.615 -3.686 3.059 -0.450 -3.611 3.156 0.0138 0.0057 -0.0358 -0.0004
H20 1.845 -1.228 -1.704 1.969 -1.059 -1.534 0.0109 0.0153 0.0517 0.0064

Sum of the work: 0.1611 hartree. Energy above the relaxed shape: 0.1596 hartree